## Calculated bonds broken and formed (gas phase, 298.15 K, bond dissociation enthalpies in kJ/mol, from a machine-learned potential, ±3 kJ/mol)

NC1=CCCC1c1ccc(C(F)(F)F)cc1 + Cl (hydrogen chloride) → NC1=CCCC1c1ccc(C(F)(F)F)c(Cl)c1 + [H][H] (hydrogen): ΔH 74.6 kJ/mol
  broken: C-H in NC1=CCCC1c1ccc(C(F)(F)F)cc1 476.9, Cl-H in Cl (hydrogen chloride) 431.1
  formed: C-Cl in NC1=CCCC1c1ccc(C(F)(F)F)c(Cl)c1 398.0, H-H in [H][H] (hydrogen) 435.4